Calculated bonds broken and formed (isolated molecules, 298.15 K, bond dissociation enthalpies in kcal/mol, from a machine-learned potential, ±0.6 kcal/mol)

CN=C(Cc1ccc(N)cc1)C(C)C + hydrogen fluoride (F) → CN=C(F)Cc1ccc(N)cc1 + propane (CCC); broken C-C in CN=C(Cc1ccc(N)cc1)C(C)C 84.8, F-H in hydrogen fluoride (F) 136.3; formed C-F in CN=C(F)Cc1ccc(N)cc1 119.8, C-H in propane (CCC) 98.4; ΔH 221.1 - 218.2 = 2.9 kcal/mol

C=CCNC(=O)C(O)C[N+](=O)[O-] + ammonia (N) → NC(=O)C(O)C[N+](=O)[O-] + C=CCN; broken C-N in C=CCNC(=O)C(O)C[N+](=O)[O-] 102.9, N-H in ammonia (N) 107.2; formed C-N in NC(=O)C(O)C[N+](=O)[O-] 104.2, N-H in C=CCN 100.4; ΔH 210.1 - 204.6 = 5.5 kcal/mol